Isomers (calculated, isolated molecules, 298.15 K)

**C3H9BO2Si (±0.7 kJ/mol)**

{"isomer": "OB(O)/C=C/C[SiH3]", "delta_h_relative_to_the_lowest_isomer_listed_kj_per_mol": 0}
{"isomer": "OB(O)/C=C\\C[SiH3]", "delta_h_relative_to_the_lowest_isomer_listed_kj_per_mol": 4}

**C6H9NO2 (±1.7 kJ/mol)**

{"isomer": "CC(=O)C[C@@H]1N[C@H]1C=O", "delta_h_relative_to_the_lowest_isomer_listed_kj_per_mol": 41}
{"isomer": "C=CC[C@@H]1N[C@H]1C(=O)O", "delta_h_relative_to_the_lowest_isomer_listed_kj_per_mol": 14}
{"isomer": "C=C(C)[C@@H]1N[C@H]1C(=O)O", "delta_h_relative_to_the_lowest_isomer_listed_kj_per_mol": 0}
{"isomer": "CC(=O)[C@@H]1N[C@H]1[C@@H]1CO1", "delta_h_relative_to_the_lowest_isomer_listed_kj_per_mol": 134}

**C7H10N2O2 (±2 kJ/mol)**

{"isomer": "N#C[C@@](O)(CC1CC1)C(N)=O", "delta_h_relative_to_the_lowest_isomer_listed_kj_per_mol": 0}
{"isomer": "CC(=O)[C@@](N)(C#N)C[C@H]1CO1", "delta_h_relative_to_the_lowest_isomer_listed_kj_per_mol": 92}

**C10H9ClO (±0.9 kJ/mol)**

{"isomer": "O/C=C/C=C/c1ccc(Cl)cc1", "delta_h_relative_to_the_lowest_isomer_listed_kj_per_mol": 0}
{"isomer": "O/C=C\\C=C\\c1ccc(Cl)cc1", "delta_h_relative_to_the_lowest_isomer_listed_kj_per_mol": 1}
{"isomer": "O/C=C/C=C\\c1ccc(Cl)cc1", "delta_h_relative_to_the_lowest_isomer_listed_kj_per_mol": 8}
{"isomer": "O/C=C\\C=C/c1ccc(Cl)cc1", "delta_h_relative_to_the_lowest_isomer_listed_kj_per_mol": 9}

**C9H8FNO2 (±1 kJ/mol)**

{"isomer": "CC(=O)O/N=C\\c1ccc(F)cc1", "delta_h_relative_to_the_lowest_isomer_listed_kj_per_mol": 8}
{"isomer": "CC(=O)O/N=C/c1ccc(F)cc1", "delta_h_relative_to_the_lowest_isomer_listed_kj_per_mol": 0}

**C12H14O3 (±1 kJ/mol)**

{"isomer": "CO[C@@H]1Cc2cc(O)ccc2[C@@H]1C(C)=O", "delta_h_relative_to_the_lowest_isomer_listed_kj_per_mol": 0}
{"isomer": "CO[C@@H]1Cc2cc(O)ccc2[C@H]1C(C)=O", "delta_h_relative_to_the_lowest_isomer_listed_kj_per_mol": 2}

**C14H17NO4S2 (±1.3 kJ/mol)**

{"isomer": "CC(=O)[C@@]1(S(C)(=O)=O)CCc2cc(/C=N/O)cc(S)c2C1", "delta_h_relative_to_the_lowest_isomer_listed_kj_per_mol": 0}
{"isomer": "CC(=O)[C@@]1(S(C)(=O)=O)CCc2cc(/C=N\\O)cc(S)c2C1", "delta_h_relative_to_the_lowest_isomer_listed_kj_per_mol": 9}

**C6H5N7O2S (±1.1 kJ/mol)**

{"isomer": "C/C(=N/c1nnsn1)c1[nH]nnc1C(=O)O", "delta_h_relative_to_the_lowest_isomer_listed_kj_per_mol": 8}
{"isomer": "C/C(=N\\c1nnsn1)c1[nH]nnc1C(=O)O", "delta_h_relative_to_the_lowest_isomer_listed_kj_per_mol": 0}